**Interaction energies (calculated, gas phase, molecules kept rigid in the shapes that they have in contact, zero with the same shapes far apart, machine-learned potential, ±0.1 kcal/mol)**

**CC(=O)/C=C/N and CCl (chloromethane), H···Cl**

{"distance_angstrom": 2.52, "interaction_energy_kcal_per_mol": -1.8}
{"distance_angstrom": 2.72, "interaction_energy_kcal_per_mol": -3.5}
{"distance_angstrom": 2.92, "interaction_energy_kcal_per_mol": -3.9}
{"distance_angstrom": 3.12, "interaction_energy_kcal_per_mol": -3.7}
{"distance_angstrom": 3.32, "interaction_energy_kcal_per_mol": -3.3}
{"distance_angstrom": 3.62, "interaction_energy_kcal_per_mol": -2.5}
{"distance_angstrom": 3.92, "interaction_energy_kcal_per_mol": -1.9}
{"distance_angstrom": 4.42, "interaction_energy_kcal_per_mol": -1.2}
{"distance_angstrom": 4.92, "interaction_energy_kcal_per_mol": -0.8}
{"distance_angstrom": 5.92, "interaction_energy_kcal_per_mol": -0.4}
{"distance_angstrom": 6.92, "interaction_energy_kcal_per_mol": -0.2}
{"distance_angstrom": 8.92, "interaction_energy_kcal_per_mol": -0.1}

**CC (ethane) and CNC(C)=O (N-methylacetamide), C···C**

{"distance_angstrom": 3.14, "interaction_energy_kcal_per_mol": -0.9}
{"distance_angstrom": 3.34, "interaction_energy_kcal_per_mol": -2.1}
{"distance_angstrom": 3.54, "interaction_energy_kcal_per_mol": -2.4}
{"distance_angstrom": 3.74, "interaction_energy_kcal_per_mol": -2.2}
{"distance_angstrom": 3.94, "interaction_energy_kcal_per_mol": -1.9}
{"distance_angstrom": 4.24, "interaction_energy_kcal_per_mol": -1.4}
{"distance_angstrom": 4.54, "interaction_energy_kcal_per_mol": -1.0}
{"distance_angstrom": 5.04, "interaction_energy_kcal_per_mol": -0.6}
{"distance_angstrom": 5.54, "interaction_energy_kcal_per_mol": -0.3}
{"distance_angstrom": 6.54, "interaction_energy_kcal_per_mol": -0.1}
{"distance_angstrom": 7.54, "interaction_energy_kcal_per_mol": -0.1}
{"distance_angstrom": 9.54, "interaction_energy_kcal_per_mol": 0.0}

**COC[C@@H](C)N and O=c1cc[nH]c(=O)[nH]1 (uracil), N···H**

{"distance_angstrom": 1.47, "interaction_energy_kcal_per_mol": -6.7}
{"distance_angstrom": 1.67, "interaction_energy_kcal_per_mol": -12.6}
{"distance_angstrom": 1.87, "interaction_energy_kcal_per_mol": -13.9}
{"distance_angstrom": 2.07, "interaction_energy_kcal_per_mol": -13.1}
{"distance_angstrom": 2.27, "interaction_energy_kcal_per_mol": -11.6}
{"distance_angstrom": 2.57, "interaction_energy_kcal_per_mol": -9.1}
{"distance_angstrom": 2.87, "interaction_energy_kcal_per_mol": -6.9}
{"distance_angstrom": 3.37, "interaction_energy_kcal_per_mol": -4.3}
{"distance_angstrom": 3.87, "interaction_energy_kcal_per_mol": -2.7}
{"distance_angstrom": 4.87, "interaction_energy_kcal_per_mol": -1.2}
{"distance_angstrom": 5.87, "interaction_energy_kcal_per_mol": -0.6}
{"distance_angstrom": 7.87, "interaction_energy_kcal_per_mol": -0.2}

**CC(=O)C(N)=O and C1CCOC1 (tetrahydrofuran), H···O**

{"distance_angstrom": 1.49, "interaction_energy_kcal_per_mol": -2.6}
{"distance_angstrom": 1.69, "interaction_energy_kcal_per_mol": -7.5}
{"distance_angstrom": 1.89, "interaction_energy_kcal_per_mol": -8.6}
{"distance_angstrom": 2.09, "interaction_energy_kcal_per_mol": -8.1}
{"distance_angstrom": 2.29, "interaction_energy_kcal_per_mol": -7.0}
{"distance_angstrom": 2.59, "interaction_energy_kcal_per_mol": -5.2}
{"distance_angstrom": 2.89, "interaction_energy_kcal_per_mol": -3.8}
{"distance_angstrom": 3.39, "interaction_energy_kcal_per_mol": -2.3}
{"distance_angstrom": 3.89, "interaction_energy_kcal_per_mol": -1.4}
{"distance_angstrom": 4.89, "interaction_energy_kcal_per_mol": -0.6}
{"distance_angstrom": 5.89, "interaction_energy_kcal_per_mol": -0.3}
{"distance_angstrom": 7.89, "interaction_energy_kcal_per_mol": -0.1}